## Computed geometry (gas phase, Å, at the energy minimum)

31
C9H20N2
H 0.104 0.443 1.422
H 2.180 -0.610 -0.528
N -2.908 0.835 -1.599
H -1.070 -3.026 2.107
C -1.606 1.198 -2.162
H 1.056 -1.070 3.180
H 0.766 2.620 -1.986
C 1.292 -1.817 2.419
H -1.341 0.448 -2.908
C 0.422 -0.261 0.628
H 0.688 -2.360 0.432
H 2.340 -1.703 2.147
N -0.458 -0.165 -0.531
C 1.838 1.519 -0.463
H 1.593 2.270 0.295
H -1.448 -1.322 2.352
H 2.504 0.133 1.040
C 0.815 1.605 -1.588
C 1.826 0.139 0.187
C 0.363 -1.672 1.218
C -0.549 1.181 -1.075
C -1.058 -2.045 1.632
H -3.290 1.610 -1.072
H -0.855 1.903 -0.293
H -1.744 -2.089 0.787
H -3.570 0.626 -2.332
H -1.398 -0.459 -0.299
H 2.837 1.755 -0.831
H 1.099 0.936 -2.404
H 1.173 -2.800 2.872
H -1.600 2.179 -2.649
SMILES: CC(C)[C@H]1CCC[C@@H](CN)N1

28
C9H15NO3
C 0.539 1.362 1.633
C 1.486 2.237 0.863
C -0.942 1.590 1.418
H -1.314 -1.089 1.495
O 2.314 -0.361 -0.612
H 2.486 2.152 1.277
H 1.151 3.274 0.870
C -1.585 -1.169 0.444
H -0.866 1.886 -0.712
C 0.958 -2.134 -1.504
C -1.337 1.202 -0.007
N -0.891 -0.144 -0.330
H -1.489 1.005 2.153
H -1.280 -2.152 0.100
C -0.853 -0.399 -1.718
H -2.675 -1.082 0.342
H -2.427 1.306 -0.122
H 1.740 -2.461 -2.188
H 1.518 1.886 -0.168
H 0.506 -3.027 -1.072
C -0.044 -1.311 -2.267
O 0.930 0.482 2.376
H 1.778 -1.219 1.451
O 1.452 -1.868 0.806
H -0.108 -1.466 -3.334
H -1.508 0.194 -2.352
H -1.181 2.644 1.569
C 1.641 -1.339 -0.411
SMILES: CC(=O)CCN(C)/C=C\CC(=O)O

19
C7H9NO2
H 0.613 3.759 0.250
H 1.762 -0.423 0.703
O -1.217 0.677 1.106
H -0.928 2.962 -0.171
H -0.669 -1.763 1.726
H 0.751 -2.655 1.119
C 0.099 -0.070 -2.033
N -0.243 0.734 -2.791
C -0.592 -2.032 -0.507
H -0.614 -3.021 -0.954
C 0.024 -1.876 0.899
H -0.462 3.132 1.533
H 1.367 -1.598 -1.397
H -1.577 -1.577 -0.558
C 0.490 -1.061 -1.042
C -0.092 2.983 0.523
C -0.075 0.659 0.721
C 0.723 -0.583 0.432
O 0.640 1.753 0.438
SMILES: COC(=O)[C@H]1CC[C@H]1C#N

21
C8H12O
C -0.172 0.885 0.464
H -0.944 2.555 -0.559
O 2.541 -0.896 -0.344
H -0.417 -2.522 0.988
C 1.251 1.083 0.000
C 1.171 -0.266 -2.188
H 0.394 -0.460 2.062
H 0.097 -0.085 -2.186
H 1.915 1.188 0.859
H 1.393 -1.256 -2.574
H -2.163 1.595 0.442
C -0.872 -1.594 0.679
H -2.597 -0.332 1.267
C 1.738 -0.114 -0.801
C -1.733 -0.846 1.656
H 1.314 1.982 -0.615
H -1.863 -1.267 2.641
C -0.375 -0.314 1.315
H 1.625 0.484 -2.838
C -1.148 1.718 0.095
H -1.154 -1.540 -0.363
SMILES: C=C(CC(C)=O)C1CC1

17
C5H7NO4
H -2.587 -0.890 0.741
O -0.383 -1.836 -0.901
C 1.170 -0.080 -0.866
O 3.234 0.728 -0.022
H 1.560 0.008 -1.872
O 0.479 -0.288 1.788
C 1.993 0.264 0.121
N 1.588 0.141 1.532
O 2.426 0.491 2.358
H -3.455 0.389 -0.115
H -1.412 0.906 -1.454
C -0.215 -0.652 -0.730
H 3.581 0.868 0.873
C -2.660 -0.349 -0.200
H -2.929 -1.065 -0.973
H -1.048 1.037 0.247
C -1.342 0.328 -0.527
SMILES: CCC(=O)/C=C(/O)[N+](=O)[O-]

17
C5H7NO4
H -3.085 -2.179 0.436
C -0.134 -0.402 0.126
H -1.711 -2.204 1.546
H 2.099 -0.492 0.455
C 1.673 1.150 -0.217
H -0.314 1.664 -0.679
H -2.112 0.118 0.619
C 0.350 0.906 -0.303
O 0.646 -1.259 0.548
N 2.216 2.467 -0.634
O 1.415 3.275 -1.079
H -1.523 -2.815 -0.087
O 3.411 2.637 -0.498
C -2.008 -2.049 0.512
O 2.598 0.338 0.213
H -1.910 -0.492 -0.998
C -1.612 -0.663 0.040
SMILES: CCC(=O)/C=C(\O)[N+](=O)[O-]